**Conformers (calculated, gas phase, atoms numbered as in the SMILES, hydrogens last, machine-learned potential, ±0.4 kJ/mol)**

**C=C[C@H](CC(=O)O)C[C@@H](C=C)Oc1ccccc1**

conformer: shape | energy above the lowest (kJ/mol)
1: C1-C2-C3-C4 -120°; C2-C3-C4-C5 -63°; C3-C4-C5-O6 3°; C4-C5-O7-H25 -180°; C2-C3-C8-C9 -63° | 0.0
2: C1-C2-C3-C4 11°; C2-C3-C4-C5 60°; C3-C4-C5-O6 -132°; C4-C5-O7-H25 179°; C2-C3-C8-C9 -171° | 7.0
3: C1-C2-C3-C4 -116°; C2-C3-C4-C5 -67°; C3-C4-C5-O6 0°; C4-C5-O7-H25 180°; C2-C3-C8-C9 179° | 7.3
4: C1-C2-C3-C4 -110°; C2-C3-C4-C5 67°; C3-C4-C5-O6 40°; C4-C5-O7-H25 -178°; C2-C3-C8-C9 -170° | 9.6
5: C1-C2-C3-C4 -116°; C2-C3-C4-C5 61°; C3-C4-C5-O6 -120°; C4-C5-O7-H25 -179°; C2-C3-C8-C9 82° | 10.0

**C=C[C@H](CC(=O)O)C[C@H](C=C)S(C)(=O)=O**

1: C1-C2-C3-C4 -118°; C2-C3-C4-C5 58°; C3-C4-C5-O6 -121°; C4-C5-O7-H22 -179°; C2-C3-C8-C9 -62° | 0.0
2: C1-C2-C3-C4 13°; C2-C3-C4-C5 57°; C3-C4-C5-O6 -136°; C4-C5-O7-H22 179°; C2-C3-C8-C9 -180° | 4.8
3: C1-C2-C3-C4 -123°; C2-C3-C4-C5 -69°; C3-C4-C5-O6 77°; C4-C5-O7-H22 178°; C2-C3-C8-C9 -66° | 6.0
4: C1-C2-C3-C4 -123°; C2-C3-C4-C5 60°; C3-C4-C5-O6 -121°; C4-C5-O7-H22 -179°; C2-C3-C8-C9 74° | 6.8
5: C1-C2-C3-C4 120°; C2-C3-C4-C5 -62°; C3-C4-C5-O6 -67°; C4-C5-O7-H22 -179°; C2-C3-C8-C9 -171° | 8.0

**C=C[C@H](CC(=O)O)C[C@H](C=C)SC**

1: C1-C2-C3-C4 -118°; C2-C3-C4-C5 -68°; C3-C4-C5-O6 -88°; C4-C5-O7-H20 -179°; C2-C3-C8-C9 176° | 0.0
2: C1-C2-C3-C4 11°; C2-C3-C4-C5 59°; C3-C4-C5-O6 -133°; C4-C5-O7-H20 179°; C2-C3-C8-C9 -177° | 2.3
3: C1-C2-C3-C4 -113°; C2-C3-C4-C5 -63°; C3-C4-C5-O6 1°; C4-C5-O7-H20 -180°; C2-C3-C8-C9 -64° | 4.8
4: C1-C2-C3-C4 119°; C2-C3-C4-C5 62°; C3-C4-C5-O6 16°; C4-C5-O7-H20 -178°; C2-C3-C8-C9 -176° | 4.9
5: C1-C2-C3-C4 9°; C2-C3-C4-C5 64°; C3-C4-C5-O6 36°; C4-C5-O7-H20 -177°; C2-C3-C8-C9 -176° | 5.8